Reaction enthalpies from bond strengths (calculated, isolated molecules, 298.15 K, bond dissociation enthalpies in kJ/mol, machine-learned potential, ±2 kJ/mol):

NCc1nc(CO)co1 + OO -> OCc1coc(O)n1 + NCO
Broken: C-C in NCc1nc(CO)co1 440, O-O in OO 210
Formed: C-O in OCc1coc(O)n1 510, C-O in NCO 387
ΔH = 650 - 897 = -247 kJ/mol